## Computed electron affinities of radicals (isolated molecules, 298.15 K, from a machine-learned potential, ±1.9 kJ/mol)

radical             anion                electron affinity (kJ/mol)
[O]CNC[N+](=O)[O-]  O=[N+]([O-])CNC[O-]  244.4
[O]c1cc(Br)on1      [O-]c1cc(Br)on1      297.9
[O]C=Cc1ccccc1      [O-]C=Cc1ccccc1      206.1
[O]B(O)c1cocc1F     [O-]B(O)c1cocc1F     330.4